## Enthalpies of isomers, computed (isolated molecules, 298.15 K)

### C10H9ClF3NO2 (±3 kJ/mol)

| isomer | relative enthalpy (kJ/mol) |
| --- | --- |
| O=C(Cc1ccc(Cl)cc1)NCOC(F)(F)F | 0 |
| N=C(COC(F)(F)F)OCc1ccc(Cl)cc1 | 82 |

### C8H12O5 (±1 kJ/mol)

| isomer | relative enthalpy (kJ/mol) |
| --- | --- |
| COC[C@H]1C(=O)OC[C@@H]1OC(C)=O | 0 |
| COC[C@H]1C(=O)OC[C@H]1OC(C)=O | 4 |